A relaxed molecule: computed positions (Å); atoms in the order of the SMILES, hydrogens last

**Cc1ccc(/C=C/C(C)C)cc1**

Bonds of each atom but hydrogen, with their lengths:
C1: C2 1.504, H13 1.088, H14 1.091, H15 1.088
C2: C1 1.504, C3 1.393, C12 1.395
C3: C2 1.393, C4 1.389, H16 1.083
C4: C3 1.389, C5 1.397, H17 1.083
C5: C4 1.397, C6 1.467, C11 1.398
C6: C5 1.467, C7 1.338, H18 1.087
C7: C6 1.338, C8 1.498, H19 1.087
C8: C7 1.498, C9 1.528, C10 1.528, H20 1.094
C9: C8 1.528, H21 1.088, H22 1.092, H23 1.090
C10: C8 1.528, H24 1.091, H25 1.088, H26 1.090
C11: C5 1.398, C12 1.388, H27 1.081
C12: C2 1.395, C11 1.388, H28 1.083

C6=C7 E: C5 and C8 on opposite sides

{"atoms": ["C", "C", "C", "C", "C", "C", "C", "C", "C", "C", "C", "C", "H", "H", "H", "H", "H", "H", "H", "H", "H", "H", "H", "H", "H", "H", "H", "H"],
 "positions": [[-1.568, 3.899, -2.773], [-1.237, 2.756, -1.854], [-2.039, 2.467, -0.752], [-1.747, 1.394, 0.08], [-0.64, 0.574, -0.152], [-0.368, -0.535, 0.769], [0.717, -1.317, 0.784], [0.948, -2.43, 1.759], [2.197, -2.157, 2.596], [1.077, -3.766, 1.029], [0.162, 0.864, -1.26], [-0.133, 1.936, -2.091], [-0.709, 4.17, -3.384], [-2.385, 3.633, -3.445], [-1.878, 4.777, -2.21], [-2.901, 3.088, -0.543], [-2.383, 1.19, 0.932], [-1.134, -0.712, 1.519], [1.511, -1.158, 0.059], [0.084, -2.479, 2.428], [2.107, -1.22, 3.142], [3.077, -2.09, 1.953], [2.366, -2.961, 3.312], [1.913, -3.736, 0.328], [0.174, -3.994, 0.466], [1.26, -4.577, 1.734], [1.021, 0.247, -1.483], [0.505, 2.138, -2.942]]}